**Calculated electron affinities of radicals (isolated molecules, 298.15 K, ±0.03 eV)**

{"radical": "CC(C)(C)C(O)C(=O)O[CH]C(=O)O", "anion": "CC(C)(C)C(O)C(=O)O[CH-]C(=O)O", "electron_affinity_ev": 2.233}
{"radical": "CC(C)(C)[C](O)C(=O)OCC(=O)O", "anion": "CC(C)(C)[C-](O)C(=O)OCC(=O)O", "electron_affinity_ev": 2.302}
{"radical": "C=CCC1C(=O)NC(=O)C1[CH]C(=O)O", "anion": "C=CCC1C(=O)NC(=O)C1[CH-]C(=O)O", "electron_affinity_ev": 2.366}
{"radical": "CC(C)(C)C([O])C(=O)OCC(=O)O", "anion": "CC(C)(C)C([O-])C(=O)OCC(=O)O", "electron_affinity_ev": 2.511}
{"radical": "C=CC[C]1C(=O)NC(=O)C1CC(=O)O", "anion": "C=CC[C-]1C(=O)NC(=O)C1CC(=O)O", "electron_affinity_ev": 2.588}
{"radical": "C=CCC1[C](CC(=O)O)C(=O)NC1=O", "anion": "C=CCC1C(=O)NC(=O)[C-]1CC(=O)O", "electron_affinity_ev": 2.842}
{"radical": "O=C([N]c1ccc2cccnc2c1)c1cnc[nH]1", "anion": "O=C([N-]c1ccc2cccnc2c1)c1cnc[nH]1", "electron_affinity_ev": 3.272}
{"radical": "O=C(Nc1ccc2cccnc2c1)C1=CN=C[N]1", "anion": "O=C(Nc1ccc2cccnc2c1)c1cnc[n-]1", "electron_affinity_ev": 3.532}
{"radical": "O=C([CH]n1nnnc1N=CC1CCNCS1)c1ccnnc1", "anion": "O=C([CH-]n1nnnc1N=CC1CCNCS1)c1ccnnc1", "electron_affinity_ev": 3.550}
{"radical": "C=CCC1C(=O)NC(=O)C1CC([O])=O", "anion": "C=CCC1C(=O)NC(=O)C1CC(=O)[O-]", "electron_affinity_ev": 3.997}
{"radical": "CC(C)(C)C(O)C(=O)OCC([O])=O", "anion": "CC(C)(C)C(O)C(=O)OCC(=O)[O-]", "electron_affinity_ev": 4.164}
{"radical": "C=CCC1C(=O)[N]C(=O)C1CC(=O)O", "anion": "C=CCC1C(=O)[N-]C(=O)C1CC(=O)O", "electron_affinity_ev": 4.751}